Bond lengths and angles (calculated, isolated molecules, atoms numbered as in the SMILES, hydrogens last)

**C1=C[C@H]2[C@@H](C=C1)[C@@H]2C1CC1**

bond,length (Å)
C1=C2,1.347
C2-C3,1.466
C3-C4,1.554
C4-C5,1.468
C5=C6,1.347
C4-C7,1.499
C7-C8,1.491
C8-C9,1.501
C9-C10,1.505
C6-C1,1.452
C10-C8,1.503
C7-C3,1.502

angle,value (degrees)
C2-C1-C6,121.2
C1-C2-C3,121.8
C2-C3-C4,116.4
C2-C3-C7,120.1
C4-C3-C7,58.7
C3-C4-C5,116.1
C3-C4-C7,58.9
C5-C4-C7,119.4
C4-C5-C6,121.9
C5-C6-C1,121.3
C4-C7-C8,121.4
C4-C7-C3,62.4
C8-C7-C3,119.8
C7-C8-C9,122.2

**NCCC(=S)[N+](=O)[O-]**

bond,length (Å)
N1-C2,1.449
C2-C3,1.542
C3-C4,1.490
C4=S5,1.599
C4-N6,1.494
N6=O7,1.218
N6-O8,1.218

angle,value (degrees)
N1-C2-C3,116.2
C2-C3-C4,112.3
C3-C4-S5,130.2
C3-C4-N6,111.1
S5-C4-N6,118.7
C4-N6-O7,116.1
C4-N6-O8,117.0
O7-N6-O8,126.8

**CO[C@H](CO)/C(=N/O)c1nnn[nH]1**

bond,length (Å)
C1-O2,1.418
O2-C3,1.413
C3-C4,1.513
C4-O5,1.420
C3-C6,1.515
C6=N7,1.290
N7-O8,1.357
C6-C9,1.457
C9:N10,1.324
N10:N11,1.354
N11:N12,1.291
N12:N13,1.337
N13:C9,1.338

angle,value (degrees)
C1-O2-C3,112.6
O2-C3-C4,107.3
O2-C3-C6,111.5
C4-C3-C6,113.5
C3-C4-O5,108.7
C3-C6-N7,115.2
C3-C6-C9,120.2
N7-C6-C9,124.6
C6-N7-O8,119.3
C6-C9-N10,125.8
C6-C9-N13,126.7
N10-C9-N13,107.5
C9-N10-N11,106.4
N10-N11-N12,110.4

**CO[C@H](CO)/C(=N\O)c1nnn[nH]1**

bond,length (Å)
C1-O2,1.421
O2-C3,1.408
C3-C4,1.523
C4-O5,1.421
C3-C6,1.516
C6=N7,1.280
N7-O8,1.395
C6-C9,1.469
C9:N10,1.316
N10:N11,1.359
N11:N12,1.292
N12:N13,1.338
N13:C9,1.339

angle,value (degrees)
C1-O2-C3,112.8
O2-C3-C4,106.2
O2-C3-C6,111.3
C4-C3-C6,112.1
C3-C4-O5,111.3
C3-C6-N7,124.8
C3-C6-C9,120.0
N7-C6-C9,115.2
C6-N7-O8,111.3
C6-C9-N10,127.5
C6-C9-N13,124.1
N10-C9-N13,108.4
C9-N10-N11,105.5
N10-N11-N12,111.1

**Nc1cnccc1[N+](=O)[O-]**

bond,length (Å)
N1-C2,1.358
C2:C3,1.418
C3:N4,1.315
N4:C5,1.347
C5:C6,1.376
C6:C7,1.395
C7-N8,1.454
N8=O9,1.232
N8-O10,1.219
C7:C2,1.399

angle,value (degrees)
N1-C2-C3,118.9
N1-C2-C7,126.2
C3-C2-C7,114.8
C2-C3-N4,125.4
C3-N4-C5,118.0
N4-C5-C6,122.4
C5-C6-C7,118.9
C6-C7-N8,117.6
C6-C7-C2,120.4
N8-C7-C2,121.9
C7-N8-O9,118.1
C7-N8-O10,118.2
O9-N8-O10,123.8

**CCOc1c(NO)cc(/C=N\O)c(O)c1C[C@H](O)C(N)=O**

bond,length (Å)
C1-C2,1.506
C2-O3,1.441
O3-C4,1.386
C4:C5,1.394
C5-N6,1.419
N6-O7,1.424
C5:C8,1.384
C8:C9,1.400
C9-C10,1.466
C10=N11,1.282
N11-O12,1.403
C9:C13,1.405
C13-O14,1.357
C13:C15,1.401
C15-C16,1.506
C16-C17,1.526
C17-O18,1.414
C17-C19,1.529
C19-N20,1.349
C19=O21,1.221
C15:C4,1.392

angle,value (degrees)
C1-C2-O3,107.8
C2-O3-C4,112.8
O3-C4-C5,118.3
O3-C4-C15,119.8
C5-C4-C15,121.9
C4-C5-N6,117.8
C4-C5-C8,119.2
N6-C5-C8,122.9
C5-N6-O7,110.9
C5-C8-C9,120.7
C8-C9-C10,124.1
C8-C9-C13,119.2
C10-C9-C13,116.6
C9-C10-N11,131.8